**Computed enthalpies of isomers (isolated molecules, 298.15 K)**

C6H13NO2 (±0.8 kJ/mol):

isomer            relative enthalpy (kJ/mol)
CC(C)/C(CCO)=N\O  0.0
CC(C)/C(CCO)=N/O  3.4

C13H14N8O2S (±1.4 kJ/mol):

isomer                                           relative enthalpy (kJ/mol)
C=C[C@@H]1COCCC[C@H]1C#Cn1nnc(C(=O)Nc2nnsn2)n1   0.0
C=C[C@@H]1COCCC[C@@H]1C#Cn1nnc(C(=O)Nc2nnsn2)n1  1.4

C8H12O2S (±0.9 kJ/mol):

isomer                                       relative enthalpy (kJ/mol)
C=C(C)[C@@H]1[C@@H]2[C@H]1[C@H]2S(C)(=O)=O   0.0
C=C(C)[C@@H]1[C@@H]2[C@H]1[C@@H]2S(C)(=O)=O  1.2

C5H9FO2 (±0.8 kJ/mol):

isomer                  relative enthalpy (kJ/mol)
O[C@@H]1CCC[C@@H](F)O1  0.0
O[C@@H]1CCC[C@H](F)O1   1.7

C9H12O3 (±0.9 kJ/mol):

isomer                             relative enthalpy (kJ/mol)
CC(=O)[C@@H]1CCC(=O)[C@@H](C=O)C1  0.0
CC(=O)[C@@H]1CCC(=O)[C@H](C=O)C1   2.8

C10H10N2O2 (±3 kJ/mol):

isomer                                 relative enthalpy (kJ/mol)
CC(=O)Oc1nc2ccc(C)cc2[nH]1             0.0
Oc1ncoc1CCc1ccccn1                     111.3
COc1ccc(Oc2ccc[nH]2)nc1                190.0
NCc1cc(Oc2ccccc2)no1                   265.5
Nc1ccc([C@@H]2C=C([N+](=O)[O-])C2)cc1  460.9

C20H27NO2 (±1.4 kJ/mol):

isomer                                        relative enthalpy (kJ/mol)
Cc1cc(C#C[C@@]23CCCCO[C@]2(C(C)C)CCOC3)ccn1   0.0
Cc1cc(C#C[C@@]23CCCCO[C@@]2(C(C)C)CCOC3)ccn1  21.5

C18H24N2OS (±1.3 kJ/mol):

isomer                                                      relative enthalpy (kJ/mol)
O=C(Nc1ccccc1)N[C@@H]1CC[C@H]2S[C@@H]3CCCC[C@@H]3[C@@H]12   0.0
O=C(Nc1ccccc1)N[C@@H]1CC[C@@H]2S[C@H]3CCCC[C@H]3[C@@H]21    3.1
O=C(Nc1ccccc1)N[C@@H]1CC[C@@H]2S[C@@H]3CCCC[C@@H]3[C@@H]21  25.2
O=C(Nc1ccccc1)N[C@@H]1CC[C@@H]2S[C@H]3CCCC[C@@H]3[C@H]21    33.3